Computed electron affinities of radicals (isolated molecules, 298.15 K, ±0.02 eV)

radical: anion | electron affinity (eV)
[CH2]C(=O)C1=CC(=O)C=CC1=O: [CH2-]C(=O)C1=CC(=O)C=CC1=O | 2.575
[CH2]C(=O)OC(C[N+](=O)[O-])C1CC1: [CH2-]C(=O)OC(C[N+](=O)[O-])C1CC1 | 2.253
CSCOC(=O)[CH]C(N)=O: CSCOC(=O)[CH-]C(N)=O | 2.868
CSCOC(=O)CC([NH])=O: CSCOC(=O)CC([NH-])=O | 3.387